Computed enthalpies of isomers (isolated molecules, 298.15 K, from a machine-learned potential, ±0.015 eV):

C5H13NOS:

isomer,relative enthalpy (eV)
CSC[C@H](O)CCN,0.000
NC[C@H](CS)CCO,0.068
CSC[C@H](CN)CO,0.117
CN(C)C[C@H](O)CS,0.392
COCC[C@H](S)CN,0.531
CO[C@H](CN)CSC,0.572
CN(C)CSCCO,0.621
COC[C@H](CN)SC,0.630
C[S@](=O)CCCCN,0.690
CSCOCN(C)C,0.849
COCSCN(C)C,1.052
CN(C)CC[S@](C)=O,1.142

C14H20F3N3O3S:

isomer,relative enthalpy (eV)
O[C@H](c1sccc1OC(F)(F)F)[C@@H]1CNCN[C@@H]2OCCCN[C@H]12,0.000
O[C@H](c1sccc1OC(F)(F)F)[C@H]1CNCN[C@@H]2OCCCN[C@@H]12,0.016
O[C@H](c1sccc1OC(F)(F)F)[C@@H]1CNCN[C@H]2OCCCN[C@H]12,0.027
O[C@H](c1sccc1OC(F)(F)F)[C@H]1CNCN[C@H]2OCCCN[C@H]12,0.131